## Bonds broken and formed (calculated, isolated molecules, 298.15 K, bond dissociation enthalpies in kcal/mol, machine-learned potential, ±0.6 kcal/mol)

C=CC1CCN(Cc2ccccc2)CC1 + OO (hydrogen peroxide) → OC1CCN(Cc2ccccc2)CC1 + C=CO (vinyl alcohol): ΔH -55.3 kcal/mol
  broken: C-C in C=CC1CCN(Cc2ccccc2)CC1 100.2, O-O in OO (hydrogen peroxide) 50.1
  formed: C-O in OC1CCN(Cc2ccccc2)CC1 95.9, C-O in C=CO (vinyl alcohol) 109.7

CSCC(=O)N(C)CF + ClCl (chlorine) → Cl (hydrogen chloride) + CSCC(=O)N(C)C(F)Cl: ΔH -28.5 kcal/mol
  broken: H-C in CSCC(=O)N(C)CF 98.6, Cl-Cl in ClCl (chlorine) 57.8
  formed: H-Cl in Cl (hydrogen chloride) 103.0, C-Cl in CSCC(=O)N(C)C(F)Cl 81.9